# Calculated bond strengths (gas phase, 298.15 K, some bonds left out, machine-learned potential, ±2 kJ/mol)

## C#CCCC(=O)OC

bond	radicals formed	bond dissociation enthalpy (kJ/mol)
C-C	C#C[CH2] + [CH2]C(=O)OC	314
C-O	C#CCCC([O])=O + [CH3] (methyl radical)	371
C-H	C#C[CH]CC(=O)OC + [H] (hydrogen atom)	375
C-C	C#CC[CH2] + CO[C]=O	396
C-H	C#CC[CH]C(=O)OC + [H] (hydrogen atom)	399
C-H	C#CCCC(=O)O[CH2] + [H] (hydrogen atom)	416
C-O	C#CCC[C]=O + C[O] (methoxy radical)	420
C-C	[C]#C + [CH2]CC(=O)OC	523
C-H	[C]#CCCC(=O)OC + [H] (hydrogen atom)	558

## C#CCOC(=O)CBr

bond	radicals formed	bond dissociation enthalpy (kJ/mol)
C-Br	C#CCOC([CH2])=O + [Br] (bromine atom)	262
C-O	C#C[CH2] + [O]C(=O)CBr	313
C-H	C#C[CH]OC(=O)CBr + [H] (hydrogen atom)	367
C-C	C#CCO[C]=O + [CH2]Br	374
C-H	C#CCOC(=O)[CH]Br + [H] (hydrogen atom)	390
C-O	C#CC[O] + O=[C]CBr	408
C-C	[C]#C + [CH2]OC(=O)CBr	507
C-H	[C]#CCOC(=O)CBr + [H] (hydrogen atom)	560

## C#CCOC(=O)CCC

bond	radicals formed	bond dissociation enthalpy (kJ/mol)
C-O	C#C[CH2] + CCCC([O])=O	312
C-C	C#CCOC([CH2])=O + [CH2]C (ethyl radical)	359
C-H	C#C[CH]OC(=O)CCC + [H] (hydrogen atom)	366
C-C	C#CCOC(=O)C[CH2] + [CH3] (methyl radical)	376
C-H	C#CCOC(=O)[CH]CC + [H] (hydrogen atom)	395
C-C	C#CCO[C]=O + [CH2]CC	395
C-H	C#CCOC(=O)C[CH]C + [H] (hydrogen atom)	417
C-O	C#CC[O] + CCC[C]=O	419
C-H	C#CCOC(=O)CC[CH2] + [H] (hydrogen atom)	426
C-C	[C]#C + [CH2]OC(=O)CCC	506
C-H	[C]#CCOC(=O)CCC + [H] (hydrogen atom)	559

## C#CCOC(=O)CCN

bond	radicals formed	bond dissociation enthalpy (kJ/mol)
C-O	C#C[CH2] + NCCC([O])=O	315
C-C	C#CCOC([CH2])=O + [CH2]N	336
C-N	C#CCOC(=O)C[CH2] + [NH2] (amino radical)	364
C-H	C#C[CH]OC(=O)CCN + [H] (hydrogen atom)	366
C-H	C#CCOC(=O)C[CH]N + [H] (hydrogen atom)	387
C-H	C#CCOC(=O)[CH]CN + [H] (hydrogen atom)	400
C-C	C#CCO[C]=O + [CH2]CN	401
C-O	C#CC[O] + NCC[C]=O	421
N-H	C#CCOC(=O)CC[NH] + [H] (hydrogen atom)	423
C-C	[C]#C + [CH2]OC(=O)CCN	506
C-H	[C]#CCOC(=O)CCN + [H] (hydrogen atom)	559

## C#CCOC(=O)CCO

bond	radicals formed	bond dissociation enthalpy (kJ/mol)
C-O	C#C[CH2] + [O]C(=O)CCO	319
C-C	C#CCOC([CH2])=O + [CH2]O	357
C-H	C#C[CH]OC(=O)CCO + [H] (hydrogen atom)	367
C-H	C#CCOC(=O)C[CH]O + [H] (hydrogen atom)	397
C-O	C#CCOC(=O)C[CH2] + [OH] (hydroxyl radical)	403
C-H	C#CCOC(=O)[CH]CO + [H] (hydrogen atom)	403
C-C	C#CCO[C]=O + [CH2]CO	404
C-O	C#CC[O] + O=[C]CCO	423
O-H	C#CCOC(=O)CC[O] + [H] (hydrogen atom)	451
C-C	[C]#C + [CH2]OC(=O)CCO	507
C-H	[C]#CCOC(=O)CCO + [H] (hydrogen atom)	560

## C#CCOC(=O)CN

bond	radicals formed	bond dissociation enthalpy (kJ/mol)
C-H	C#CCOC(=O)[CH]N + [H] (hydrogen atom)	338
C-N	C#CCOC([CH2])=O + [NH2] (amino radical)	345
C-C	C#CCO[C]=O + [CH2]N	365
C-H	C#C[CH]OC(=O)CN + [H] (hydrogen atom)	366
C-O	C#CC[O] + NC[C]=O	416
N-H	C#CCOC(=O)C[NH] + [H] (hydrogen atom)	422
C-C	[C]#C + [CH2]OC(=O)CN	507
C-H	[C]#CCOC(=O)CN + [H] (hydrogen atom)	560

## C#CCOC(=O)CO

bond	radicals formed	bond dissociation enthalpy (kJ/mol)
C-O	C#C[CH2] + [O]C(=O)CO	324
C-H	C#CCOC(=O)[CH]O + [H] (hydrogen atom)	354
C-H	C#C[CH]OC(=O)CO + [H] (hydrogen atom)	368
C-O	C#CCOC([CH2])=O + [OH] (hydroxyl radical)	379
C-C	C#CCO[C]=O + [CH2]O	381
C-O	C#CC[O] + O=[C]CO	423
O-H	C#CCOC(=O)C[O] + [H] (hydrogen atom)	458
C-C	[C]#C + [CH2]OC(=O)CO	507
C-H	[C]#CCOC(=O)CO + [H] (hydrogen atom)	560

## C=C(C)CC(=O)OCC

bond	radicals formed	bond dissociation enthalpy (kJ/mol)
C-C	[CH2]C(=C)C + CCO[C]=O	332
C-H	C=C(C)[CH]C(=O)OCC + [H] (hydrogen atom)	352
C-H	[CH2]C(=C)CC(=O)OCC + [H] (hydrogen atom)	372
C-O	C=C(C)CC([O])=O + [CH2]C (ethyl radical)	373
C-C	[CH2]OC(=O)CC(=C)C + [CH3] (methyl radical)	376
C-C	C=[C]C + [CH2]C(=O)OCC	393
C-H	C=C(C)CC(=O)O[CH]C + [H] (hydrogen atom)	408
C-O	C=C(C)C[C]=O + CC[O]	416
C-C	C=[C]CC(=O)OCC + [CH3] (methyl radical)	420
C-H	[CH2]COC(=O)CC(=C)C + [H] (hydrogen atom)	430
C-H	[CH]=C(C)CC(=O)OCC + [H] (hydrogen atom)	468